# Heats of reaction (calculated, isolated molecules, 298.15 K, ±1.8 to 5 kJ/mol)

reaction: type | ΔH (kJ/mol)
CCC=[N+]=[N-] + chlorine (ClCl) = [N-]=[N+]=CCCCl + hydrogen chloride (Cl): chlorination of a saturated carbon | -120.0
CCC=[N+]=[N-] + chlorine (ClCl) = CC(Cl)C=[N+]=[N-] + hydrogen chloride (Cl): chlorination of a saturated carbon | -132.1
CCC=[N+]=[N-] + water (O) = 1-propanol (CCCO) + nitrogen (N#N): exchange of diazo nitrogen for water | -240.7
CCC=[N+]=[N-] + methane (C) = diazomethane (C=[N+]=[N-]) + propane (CCC): exchange of groups with methane | 10.6
S=C(Cc1ccccc1)OCc1ccco1 + nitric acid (O[N+](=O)[O-]) = O=[N+]([O-])c1ccc(COC(=S)Cc2ccccc2)o1 + water (O): nitration of the aromatic ring with nitric acid | -106.1
S=C(Cc1ccccc1)OCc1ccco1 + chlorine (ClCl) = S=C(OCc1ccco1)C(Cl)c1ccccc1 + hydrogen chloride (Cl): chlorination of a saturated carbon | -107.6
S=C(Cc1ccccc1)OCc1ccco1 + chlorine (ClCl) = S=C(Cc1ccccc1Cl)OCc1ccco1 + hydrogen chloride (Cl): chlorination of the aromatic ring | -119.9
S=C(Cc1ccccc1)OCc1ccco1 + methane (C) = ethylbenzene (CCc1ccccc1) + S=COCc1ccco1: exchange of groups with methane | 38.1
COC1CCCCC1Cc1ccccc1 + methane (C) = COC1CCCCC1C + toluene (Cc1ccccc1): exchange of groups with methane | 16.8
COC1CCCCC1Cc1ccccc1 + chlorine (ClCl) = COC1CCCCC1Cc1ccccc1Cl + hydrogen chloride (Cl): chlorination of the aromatic ring | -127.1
COC1CCCCC1Cc1ccccc1 + chlorine (ClCl) = COC1CCCC(Cl)C1Cc1ccccc1 + hydrogen chloride (Cl): chlorination of a saturated carbon | -132.9
COC1CCCCC1Cc1ccccc1 + nitric acid (O[N+](=O)[O-]) = COC1CCCCC1Cc1cccc([N+](=O)[O-])c1 + water (O): nitration of the aromatic ring with nitric acid | -130.0
N#Cc1ccc(F)cn1 + chlorine (ClCl) = N#Cc1ncc(F)cc1Cl + hydrogen chloride (Cl): chlorination of the aromatic ring | -108.4
N#Cc1ccc(F)cn1 + chlorine (ClCl) = N#Cc1cc(Cl)c(F)cn1 + hydrogen chloride (Cl): chlorination of the aromatic ring | -106.9
N#Cc1ccc(F)cn1 + nitric acid (O[N+](=O)[O-]) = N#Cc1ccc(F)c([N+](=O)[O-])n1 + water (O): nitration of the aromatic ring with nitric acid | -83.9
N#Cc1ccc(F)cn1 + water (O) = NC(=O)c1ccc(F)cn1: addition of water to the C≡N bond | -104.7
C=CC1OCC(C=C[Si](C)(C)C)(S(=O)(=O)c2ccccc2)S1 + nitric acid (O[N+](=O)[O-]) = C=CC1OCC(C=C[Si](C)(C)C)(S(=O)(=O)c2ccc([N+](=O)[O-])cc2)S1 + water (O): nitration of the aromatic ring with nitric acid | -118.2
C=CC1OCC(C=C[Si](C)(C)C)(S(=O)(=O)c2ccccc2)S1 + hydrogen ([H][H]) = C=CC1OCC(CC[Si](C)(C)C)(S(=O)(=O)c2ccccc2)S1: hydrogenation of the C=C bond | -115.0
C=CC1OCC(C=C[Si](C)(C)C)(S(=O)(=O)c2ccccc2)S1 + chlorine (ClCl) = C=CC1OCC(C=C[Si](C)(C)C)(S(=O)(=O)c2ccccc2Cl)S1 + hydrogen chloride (Cl): chlorination of the aromatic ring | -93.8
C=CC1OCC(C=C[Si](C)(C)C)(S(=O)(=O)c2ccccc2)S1 + hydrogen ([H][H]) = CCC1OCC(C=C[Si](C)(C)C)(S(=O)(=O)c2ccccc2)S1: hydrogenation of the C=C bond | -131.2
C=CC(N)OC(C)=N + hydrogen chloride (Cl) = CC(=N)OC(N)C(C)Cl: addition of hydrogen chloride to the C=C bond | -73.3
C=CC(N)OC(C)=N + methane (C) = C=CC(N)OC=N + ethane (CC): exchange of groups with methane | 37.9
C=CC(N)OC(C)=N + 1,3-butadiene (C=CC=C) = CC(=N)OC(N)C1CC=CCC1: Diels-Alder reaction with 1,3-butadiene | -171.4
C=CC(N)OC(C)=N + water (O) = CC(=N)OC(N)C(C)O: addition of water to the C=C bond | -53.2
COC(=O)c1cccc(NC(=O)CN(C)C)c1 + chlorine (ClCl) = COC(=O)c1cccc(NC(=O)C(Cl)N(C)C)c1 + hydrogen chloride (Cl): chlorination of a saturated carbon | -126.3
COC(=O)c1cccc(NC(=O)CN(C)C)c1 + chlorine (ClCl) = CN(C)CC(=O)Nc1cccc(C(=O)OCCl)c1 + hydrogen chloride (Cl): chlorination of a saturated carbon | -118.3
COC(=O)c1cccc(NC(=O)CN(C)C)c1 + nitric acid (O[N+](=O)[O-]) = COC(=O)c1cc(NC(=O)CN(C)C)cc([N+](=O)[O-])c1 + water (O): nitration of the aromatic ring with nitric acid | -122.7
COC(=O)c1cccc(NC(=O)CN(C)C)c1 + water (O) = CN(C)CC(=O)O + COC(=O)c1cccc(N)c1: hydrolysis of the C(=O)-N bond | 21.3